Distorted molecules: calculated positions (Å), displacements from the relaxed shape (Å), forces (meV/Å, ±9) and work on the way back, half of force times distance (meV); atoms in the order of the SMILES, hydrogens last

**CC[C@@H](O)CC(=O)CSC**

24
positions, displacements, forces, work
C 1.670 3.012 -1.435 0.029 -0.008 0.002 -723 863 580 13
C 0.365 2.292 -1.103 0.026 -0.019 -0.008 -984 1640 1359 34
C 0.530 1.175 -0.097 -0.013 0.024 0.044 1254 -1926 -1991 75
O 1.100 1.655 1.069 0.013 -0.017 0.008 -99 1477 180 12
C -0.759 0.413 0.140 0.003 -0.007 0.005 -518 214 -200 2
C -0.602 -0.756 1.077 0.000 0.014 0.030 -3747 330 -2488 35
O 0.389 -0.967 1.645 -0.036 0.025 -0.019 4286 -871 2656 113
C -1.764 -1.723 1.182 0.003 -0.002 0.039 -202 202 -544 11
S -1.674 -2.873 -0.237 0.016 0.002 0.014 -534 448 397 1
C -0.257 -3.811 0.238 -0.036 -0.004 0.023 1468 61 -578 33
H 2.352 2.348 -1.918 0.015 0.011 0.006 600 -480 -216 -1
H 1.483 3.853 -2.120 0.018 -0.003 -0.009 38 -272 242 0
H 2.112 3.417 -0.508 -0.004 0.020 0.027 -62 -266 -513 9
H -0.370 3.026 -0.613 -0.010 0.015 0.020 933 -743 -759 18
H -0.119 1.932 -1.997 0.016 0.000 0.006 -111 -291 -254 2
H 1.267 0.446 -0.592 0.014 0.003 -0.004 -782 584 602 6
H 1.271 0.929 1.646 0.001 0.018 0.026 120 -835 431 2
H -1.247 0.075 -0.796 -0.017 -0.007 -0.004 373 159 393 5
H -1.456 1.092 0.623 0.009 -0.015 0.005 -323 205 93 3
H -1.759 -2.243 2.140 -0.024 0.023 0.056 6 -46 -152 5
H -2.699 -1.195 1.017 0.017 0.001 -0.027 -177 1 192 4
H -0.087 -4.520 -0.587 -0.034 0.008 -0.006 -42 127 467 0
H -0.363 -4.321 1.180 0.023 0.014 0.029 -331 -345 260 2
H 0.644 -3.176 0.327 -0.001 -0.019 0.020 -445 -235 -158 -1

Sum of the work: 384 meV. Energy above the relaxed shape: 377 meV

**CC(=O)N/C=C\OCc1ccc(C(F)(F)F)cc1**

30
positions, displacements, forces, work
C -2.882 -3.459 3.304 0.017 0.004 -0.022 -270 -502 1895 24
C -2.108 -2.206 3.488 0.028 -0.030 -0.025 821 1727 1518 33
O -1.701 -1.821 4.599 0.023 -0.009 0.002 -533 -725 -1714 5
N -1.928 -1.434 2.356 0.021 0.003 -0.020 518 -300 2973 25
C -1.316 -0.194 2.398 -0.013 0.009 0.009 -36 -1094 1874 -4
C -1.145 0.487 1.314 -0.002 -0.030 0.035 209 2182 -3719 98
O -1.620 0.033 0.050 0.005 -0.005 -0.035 -136 -499 1913 33
C -1.466 0.912 -1.027 -0.043 0.003 -0.016 2672 773 1592 69
C 0.036 1.028 -1.411 0.016 0.014 0.025 -1081 -2037 1011 10
C 0.429 2.058 -2.173 -0.005 -0.049 0.022 -715 3103 -1150 87
C 1.724 2.192 -2.610 -0.022 -0.016 0.022 2455 813 -1457 50
C 2.687 1.202 -2.341 0.030 -0.008 -0.040 -1671 -625 1666 56
C 4.111 1.327 -2.714 0.024 -0.029 0.011 -491 2612 -1794 54
F 4.210 1.865 -4.001 0.020 -0.007 -0.045 -2 -556 1212 25
F 4.773 2.198 -1.927 0.010 0.021 -0.019 -76 -392 -68 4
F 4.733 0.202 -2.722 -0.003 0.014 0.005 973 -1389 137 11
C 2.302 0.102 -1.512 0.043 -0.017 0.027 -3128 4066 -1879 127
C 0.975 0.025 -1.085 0.036 0.004 0.026 171 823 -596 3
H -3.829 -3.350 3.876 0.021 0.028 0.027 457 31 -593 3
H -3.065 -3.687 2.287 0.020 0.015 0.005 -257 -376 -910 8
H -2.359 -4.279 3.830 -0.023 -0.010 0.041 -119 374 -521 11
H -2.309 -1.762 1.540 0.009 0.003 0.038 -841 -590 -2266 48
H -0.965 0.152 3.375 -0.018 0.023 0.027 -216 -279 -530 8
H -0.656 1.462 1.269 -0.014 -0.011 -0.002 -153 -345 193 -3
H -1.875 1.897 -0.802 -0.060 -0.006 -0.026 43 145 42 2
H -1.991 0.505 -1.819 0.031 0.008 0.003 -1095 -881 -1575 23
H -0.296 2.888 -2.414 -0.021 0.001 0.030 802 -1022 220 6
H 2.072 3.083 -3.226 0.009 0.028 -0.003 -734 -1229 884 22
H 2.954 -0.614 -1.311 -0.018 0.036 -0.029 2724 -3066 990 94
H 0.655 -0.818 -0.539 0.030 0.004 -0.025 -290 -740 652 14

Sum of the work: 945 meV. Energy above the relaxed shape: 933 meV